## Calculated bond lengths and angles (gas phase, atoms numbered as in the SMILES, hydrogens last)

### CN[C@@H]1NCN[C@H]1/C=N\O

bond: length (Å)
C1-N2: 1.454
N2-C3: 1.452
C3-N4: 1.454
N4-C5: 1.467
C5-N6: 1.462
N6-C7: 1.470
C7-C8: 1.498
C8=N9: 1.277
N9-O10: 1.412
C7-C3: 1.576

angle: value (degrees)
C1-N2-C3: 112.2
N2-C3-N4: 109.1
N2-C3-C7: 109.0
N4-C3-C7: 105.2
C3-N4-C5: 104.0
N4-C5-N6: 107.5
C5-N6-C7: 102.6
N6-C7-C8: 112.8
N6-C7-C3: 106.0
C8-C7-C3: 114.9
C7-C8-N9: 128.1
C8-N9-O10: 111.6

### O=S(=O)(Nc1cnc2[nH]cnc2c1)[C@@H]1C[C@@H](NO)CCC[C@@H]1F

bond: length (Å)
O1=S2: 1.427
S2=O3: 1.426
S2-N4: 1.647
N4-C5: 1.427
C5:C6: 1.408
C6:N7: 1.332
N7:C8: 1.324
C8:N9: 1.376
N9:C10: 1.363
C10:N11: 1.311
N11:C12: 1.385
C12:C13: 1.388
S2-C14: 1.807
C14-C15: 1.549
C15-C16: 1.528
C16-N17: 1.465
N17-O18: 1.437
C16-C19: 1.529
C19-C20: 1.525
C20-C21: 1.525
C21-C22: 1.530
C22-F23: 1.411
C13:C5: 1.387
C22-C14: 1.526
C12:C8: 1.401

angle: value (degrees)
O1-S2-O3: 121.8
O1-S2-N4: 105.2
O1-S2-C14: 106.5
O3-S2-N4: 107.2
O3-S2-C14: 106.6
N4-S2-C14: 109.1
S2-N4-C5: 121.1
N4-C5-C6: 118.4
N4-C5-C13: 120.7
C6-C5-C13: 120.9
C5-C6-N7: 123.8
C6-N7-C8: 113.8
N7-C8-N9: 127.4
N7-C8-C12: 127.6

### O=S(=O)(Nc1cnc2[nH]cnc2c1)[C@@H]1C[C@@H](NO)CCC[C@H]1F

bond: length (Å)
O1=S2: 1.427
S2=O3: 1.428
S2-N4: 1.644
N4-C5: 1.425
C5:C6: 1.406
C6:N7: 1.334
N7:C8: 1.323
C8:N9: 1.374
N9:C10: 1.369
C10:N11: 1.307
N11:C12: 1.385
C12:C13: 1.389
S2-C14: 1.804
C14-C15: 1.531
C15-C16: 1.531
C16-N17: 1.465
N17-O18: 1.437
C16-C19: 1.522
C19-C20: 1.524
C20-C21: 1.529
C21-C22: 1.516
C22-F23: 1.406
C13:C5: 1.390
C22-C14: 1.522
C12:C8: 1.406

angle: value (degrees)
O1-S2-O3: 121.2
O1-S2-N4: 107.2
O1-S2-C14: 107.2
O3-S2-N4: 105.7
O3-S2-C14: 108.4
N4-S2-C14: 106.2
S2-N4-C5: 120.6
N4-C5-C6: 118.5
N4-C5-C13: 120.7
C6-C5-C13: 120.8
C5-C6-N7: 124.3
C6-N7-C8: 113.5
N7-C8-N9: 127.5
N7-C8-C12: 127.5